Reaction thermochemistry (calculated, isolated molecules, 298.15 K, ±3 kJ/mol)

reaction	reaction enthalpy (kJ/mol)	Gibbs energy of reaction (kJ/mol)	log10 K
CS(=O)(=O)CC(=O)NCC(N)=O = CS(=O)(=O)CC(=O)NCC#N + water (O)	97	47	-8.2
CCS(C)(=O)=O + N#CCNC=O = CS(=O)(=O)CC(=O)NCC#N + methane (C)	-39	-26	4.6
O=C(O)CNC(=O)CS(=O)(=O)CCl + hydrogen chloride (Cl) = CS(=O)(=O)CC(=O)NCC(=O)O + chlorine (ClCl)	96	90	-15.7
CS(=O)(=O)CC(=O)O + glycine (NCC(=O)O) = CS(=O)(=O)CC(=O)NCC(=O)O + water (O)	-35	-26	4.6
O=C(CS(=O)(=O)CCl)NCC(F)(F)F + hydrogen chloride (Cl) = CS(=O)(=O)CC(=O)NCC(F)(F)F + chlorine (ClCl)	87	85	-14.9
CCS(C)(=O)=O + O=CNCC(F)(F)F = CS(=O)(=O)CC(=O)NCC(F)(F)F + methane (C)	-38	-24	4.2